# Bond dissociation enthalpy by substituent, computed (gas phase, 298.15 K, machine-learned potential, ±0.5 kcal/mol)

{"substituent": "tert-butyl", "molecule": "CC(C)(C)CNc1cccc(O)c1", "product": "CC(C)(C)C[NH] + Oc1c[c]ccc1", "bond_dissociation_enthalpy_kcal_per_mol": 99.8}
{"substituent": "hydroxymethyl", "molecule": "OCCNc1cccc(O)c1", "product": "[NH]CCO + Oc1c[c]ccc1", "bond_dissociation_enthalpy_kcal_per_mol": 100.1}
{"substituent": "ethyl", "molecule": "CCCNc1cccc(O)c1", "product": "CCC[NH] + Oc1c[c]ccc1", "bond_dissociation_enthalpy_kcal_per_mol": 100.5}
{"substituent": "carbamoyl", "molecule": "NC(=O)CNc1cccc(O)c1", "product": "[NH]CC(N)=O + Oc1c[c]ccc1", "bond_dissociation_enthalpy_kcal_per_mol": 100.6}
{"substituent": "methylthio", "molecule": "CSCNc1cccc(O)c1", "product": "CSC[NH] + Oc1c[c]ccc1", "bond_dissociation_enthalpy_kcal_per_mol": 100.6}
{"substituent": "isopropyl", "molecule": "CC(C)CNc1cccc(O)c1", "product": "CC(C)C[NH] + Oc1c[c]ccc1", "bond_dissociation_enthalpy_kcal_per_mol": 100.7}
{"substituent": "H", "molecule": "CNc1cccc(O)c1", "product": "C[NH] + Oc1c[c]ccc1", "bond_dissociation_enthalpy_kcal_per_mol": 100.7}
{"substituent": "amino", "molecule": "NCNc1cccc(O)c1", "product": "[NH]CN + Oc1c[c]ccc1", "bond_dissociation_enthalpy_kcal_per_mol": 100.8}
{"substituent": "methyl", "molecule": "CCNc1cccc(O)c1", "product": "CC[NH] + Oc1c[c]ccc1", "bond_dissociation_enthalpy_kcal_per_mol": 100.9}
{"substituent": "trifluoromethyl", "molecule": "Oc1cccc(NCC(F)(F)F)c1", "product": "Oc1c[c]ccc1 + [NH]CC(F)(F)F", "bond_dissociation_enthalpy_kcal_per_mol": 101.0}
{"substituent": "ethynyl", "molecule": "C#CCNc1cccc(O)c1", "product": "C#CC[NH] + Oc1c[c]ccc1", "bond_dissociation_enthalpy_kcal_per_mol": 101.1}
{"substituent": "carboxy", "molecule": "O=C(O)CNc1cccc(O)c1", "product": "[NH]CC(=O)O + Oc1c[c]ccc1", "bond_dissociation_enthalpy_kcal_per_mol": 101.1}
{"substituent": "mercapto", "molecule": "Oc1cccc(NCS)c1", "product": "Oc1c[c]ccc1 + [NH]CS", "bond_dissociation_enthalpy_kcal_per_mol": 101.2}
{"substituent": "vinyl", "molecule": "C=CCNc1cccc(O)c1", "product": "C=CC[NH] + Oc1c[c]ccc1", "bond_dissociation_enthalpy_kcal_per_mol": 101.3}
{"substituent": "cyclopropyl", "molecule": "Oc1cccc(NCC2CC2)c1", "product": "Oc1c[c]ccc1 + [NH]CC1CC1", "bond_dissociation_enthalpy_kcal_per_mol": 101.3}
{"substituent": "methoxycarbonyl", "molecule": "COC(=O)CNc1cccc(O)c1", "product": "COC(=O)C[NH] + Oc1c[c]ccc1", "bond_dissociation_enthalpy_kcal_per_mol": 101.3}
{"substituent": "hydroxy", "molecule": "OCNc1cccc(O)c1", "product": "[NH]CO + Oc1c[c]ccc1", "bond_dissociation_enthalpy_kcal_per_mol": 101.4}
{"substituent": "dimethylamino", "molecule": "CN(C)CNc1cccc(O)c1", "product": "CN(C)C[NH] + Oc1c[c]ccc1", "bond_dissociation_enthalpy_kcal_per_mol": 101.4}
{"substituent": "phenyl", "molecule": "Oc1cccc(NCc2ccccc2)c1", "product": "Oc1c[c]ccc1 + [NH]Cc1ccccc1", "bond_dissociation_enthalpy_kcal_per_mol": 101.5}
{"substituent": "cyano", "molecule": "N#CCNc1cccc(O)c1", "product": "N#CC[NH] + Oc1c[c]ccc1", "bond_dissociation_enthalpy_kcal_per_mol": 101.6}
{"substituent": "aminomethyl", "molecule": "NCCNc1cccc(O)c1", "product": "[NH]CCN + Oc1c[c]ccc1", "bond_dissociation_enthalpy_kcal_per_mol": 101.6}
{"substituent": "formyl", "molecule": "O=CCNc1cccc(O)c1", "product": "[NH]CC=O + Oc1c[c]ccc1", "bond_dissociation_enthalpy_kcal_per_mol": 101.8}
{"substituent": "acetyl", "molecule": "CC(=O)CNc1cccc(O)c1", "product": "CC(=O)C[NH] + Oc1c[c]ccc1", "bond_dissociation_enthalpy_kcal_per_mol": 101.9}
{"substituent": "nitro", "molecule": "O=[N+]([O-])CNc1cccc(O)c1", "product": "[NH]C[N+](=O)[O-] + Oc1c[c]ccc1", "bond_dissociation_enthalpy_kcal_per_mol": 102.0}
{"substituent": "methylsulfonyl", "molecule": "CS(=O)(=O)CNc1cccc(O)c1", "product": "CS(=O)(=O)C[NH] + Oc1c[c]ccc1", "bond_dissociation_enthalpy_kcal_per_mol": 102.1}
{"substituent": "acetamido", "molecule": "CC(=O)NCNc1cccc(O)c1", "product": "CC(=O)NC[NH] + Oc1c[c]ccc1", "bond_dissociation_enthalpy_kcal_per_mol": 102.1}
{"substituent": "methoxy", "molecule": "COCNc1cccc(O)c1", "product": "COC[NH] + Oc1c[c]ccc1", "bond_dissociation_enthalpy_kcal_per_mol": 102.1}
{"substituent": "fluoro", "molecule": "Oc1cccc(NCF)c1", "product": "Oc1c[c]ccc1 + [NH]CF", "bond_dissociation_enthalpy_kcal_per_mol": 102.2}
{"substituent": "benzyl", "molecule": "Oc1cccc(NCCc2ccccc2)c1", "product": "Oc1c[c]ccc1 + [NH]CCc1ccccc1", "bond_dissociation_enthalpy_kcal_per_mol": 102.4}
{"substituent": "chloro", "molecule": "Oc1cccc(NCCl)c1", "product": "Oc1c[c]ccc1 + [NH]CCl", "bond_dissociation_enthalpy_kcal_per_mol": 102.9}
{"substituent": "bromo", "molecule": "Oc1cccc(NCBr)c1", "product": "Oc1c[c]ccc1 + [NH]CBr", "bond_dissociation_enthalpy_kcal_per_mol": 103.8}
{"substituent": "acetoxy", "molecule": "CC(=O)OCNc1cccc(O)c1", "product": "CC(=O)OC[NH] + Oc1c[c]ccc1", "bond_dissociation_enthalpy_kcal_per_mol": 104.4}